Conformers, calculated (gas phase, atoms numbered as in the SMILES, hydrogens last, machine-learned potential, ±0.1 kcal/mol):

CC(=O)N[C@@H]1C=C[C@H]([S@](C)=O)C=C1

conformer: shape, ΔE (kcal/mol)
1: C1-C2-N4-C5 -173°; C2-N4-C5-C6 -137°; C7-C8-S9-C10 57°; hydrogen bond N4-H···O11 2.02 Å, 0.00
2: C1-C2-N4-C5 175°; C2-N4-C5-C6 -83°; C7-C8-S9-C10 -68°, 3.24
3: C1-C2-N4-C5 -175°; C2-N4-C5-C6 -152°; C7-C8-S9-C10 172°, 3.95
4: C1-C2-N4-C5 173°; C2-N4-C5-C6 -96°; C7-C8-S9-C10 172°, 4.21
5: C1-C2-N4-C5 177°; C2-N4-C5-C6 61°; C7-C8-S9-C10 -73°, 4.69

CC(=O)ON1CCOCC1

1: C1-C2-O4-N5 180°; C2-O4-N5-C6 -123°; O4 on N5 equatorial, 0.00
2: C1-C2-O4-N5 0°; C2-O4-N5-C6 -122°; O4 on N5 equatorial, 0.92
3: C1-C2-O4-N5 -180°; C2-O4-N5-C6 123°; O4 on N5 axial, 2.15
4: C1-C2-O4-N5 180°; C2-O4-N5-C6 63°; O4 on N5 equatorial, 2.44

CC(=O)N1CC[C@H]2[C@H](/C=C\CN(C)[C@H]3CS[C@@H](C#N)O3)CCC[C@H]21

1: C1-C2-N4-C5 -22°; C7-C8-C9-C10 147°; C9-C10-C11-N12 -113°; C10-C11-N12-C13 -51°; C11-N12-C14-C15 163°; C6 on C7 equatorial; C9 on C8 equatorial; N4 on C24 axial, 0.00
2: C1-C2-N4-C5 -22°; C7-C8-C9-C10 143°; C9-C10-C11-N12 -120°; C10-C11-N12-C13 75°; C11-N12-C14-C15 -53°; C6 on C7 equatorial; C9 on C8 equatorial; N4 on C24 axial, 1.44
3: C1-C2-N4-C5 175°; C7-C8-C9-C10 142°; C9-C10-C11-N12 -114°; C10-C11-N12-C13 -53°; C11-N12-C14-C15 -66°; C6 on C7 axial; C9 on C8 axial; N4 on C24 equatorial, 1.77
4: C1-C2-N4-C5 165°; C7-C8-C9-C10 116°; C9-C10-C11-N12 -6°; C10-C11-N12-C13 -121°; C11-N12-C14-C15 -60°; C6 on C7 equatorial; C9 on C8 equatorial; N4 on C24 axial, 1.89